Conformers, calculated (gas phase, atoms numbered as in the SMILES, hydrogens last, from a machine-learned potential, ±0.004 eV)

COC(=O)Cc1cccc(P(=O)(O)O)c1:

conformer  shape                                                                                          relative energy (eV)
1          C1-O2-C3-O4 2°; O2-C3-C5-C6 89°; C3-C5-C6-C7 72°; C9-C10-P11-O12 172°; C10-P11-O13-H24 101°    0.000
2          C1-O2-C3-O4 2°; O2-C3-C5-C6 91°; C3-C5-C6-C7 74°; C9-C10-P11-O12 2°; C10-P11-O13-H24 178°      0.002
3          C1-O2-C3-O4 2°; O2-C3-C5-C6 85°; C3-C5-C6-C7 89°; C9-C10-P11-O12 5°; C10-P11-O13-H24 -103°     0.004
4          C1-O2-C3-O4 0°; O2-C3-C5-C6 168°; C3-C5-C6-C7 72°; C9-C10-P11-O12 -4°; C10-P11-O13-H24 -176°   0.016
5          C1-O2-C3-O4 2°; O2-C3-C5-C6 82°; C3-C5-C6-C7 -88°; C9-C10-P11-O12 -168°; C10-P11-O13-H24 171°  0.020

COC(=O)CC(=O)c1cn[nH]c1S(N)(=O)=O:

conformer  shape                                                                                                                         relative energy (eV)
1          C1-O2-C3-O4 1°; O2-C3-C5-C6 56°; C3-C5-C6-O7 -125°; C5-C6-C8-C9 13°; N11-C12-S13-N14 128°; hydrogen bond N14-H···O7 2.06 Å    0.000
2          C1-O2-C3-O4 0°; O2-C3-C5-C6 -172°; C3-C5-C6-O7 101°; C5-C6-C8-C9 11°; N11-C12-S13-N14 128°; hydrogen bond N14-H···O7 2.05 Å   0.012
3          C1-O2-C3-O4 0°; O2-C3-C5-C6 34°; C3-C5-C6-O7 86°; C5-C6-C8-C9 13°; N11-C12-S13-N14 128°; hydrogen bond N14-H···O7 2.05 Å      0.049
4          C1-O2-C3-O4 1°; O2-C3-C5-C6 175°; C3-C5-C6-O7 -112°; C5-C6-C8-C9 9°; N11-C12-S13-N14 129°; hydrogen bond N14-H···O7 2.06 Å    0.058
5          C1-O2-C3-O4 0°; O2-C3-C5-C6 -110°; C3-C5-C6-O7 83°; C5-C6-C8-C9 -169°; N11-C12-S13-N14 -99°; hydrogen bond N14-H···O4 1.91 Å  0.063

COC/C=C/C=C/C=C\CC(=O)O:

conformer  shape                                                                                         relative energy (eV)
1          C1-O2-C3-C4 -179°; O2-C3-C4-C5 1°; C4-C5-C6-C7 -180°; C6-C7-C8-C9 180°; C8-C9-C10-C11 153°    0.000
2          C1-O2-C3-C4 -70°; O2-C3-C4-C5 123°; C4-C5-C6-C7 179°; C6-C7-C8-C9 179°; C8-C9-C10-C11 -139°   0.003
3          C1-O2-C3-C4 70°; O2-C3-C4-C5 -123°; C4-C5-C6-C7 180°; C6-C7-C8-C9 179°; C8-C9-C10-C11 95°     0.009
4          C1-O2-C3-C4 176°; O2-C3-C4-C5 126°; C4-C5-C6-C7 -180°; C6-C7-C8-C9 179°; C8-C9-C10-C11 149°   0.015
5          C1-O2-C3-C4 177°; O2-C3-C4-C5 127°; C4-C5-C6-C7 -179°; C6-C7-C8-C9 -178°; C8-C9-C10-C11 -99°  0.027

COC/C=C/C=C\C=C/CC(=O)O:

conformer  shape                                                                                                                      relative energy (eV)
1          C1-O2-C3-C4 178°; O2-C3-C4-C5 -1°; C4-C5-C6-C7 179°; C6-C7-C8-C9 -180°; C8-C9-C10-C11 167°                                 0.000
2          C1-O2-C3-C4 -70°; O2-C3-C4-C5 122°; C4-C5-C6-C7 -180°; C6-C7-C8-C9 -179°; C8-C9-C10-C11 160°                               0.006
3          C1-O2-C3-C4 176°; O2-C3-C4-C5 98°; C4-C5-C6-C7 160°; C6-C7-C8-C9 -75°; C8-C9-C10-C11 80°; hydrogen bond O13-H···O2 1.85 Å  0.067
4          C1-O2-C3-C4 -73°; O2-C3-C4-C5 -114°; C4-C5-C6-C7 179°; C6-C7-C8-C9 -178°; C8-C9-C10-C11 152°                               0.073
5          C1-O2-C3-C4 71°; O2-C3-C4-C5 112°; C4-C5-C6-C7 179°; C6-C7-C8-C9 -179°; C8-C9-C10-C11 149°                                 0.075

COc1cncc(/C=N/O)c1CN:

conformer  shape                                                                                             relative energy (eV)
1          C1-O2-C3-C4 2°; C6-C7-C8-N9 159°; C8-N9-O10-H20 -179°; C7-C11-C12-N13 86°; C11-C12-N13-H23 56°    0.000
2          C1-O2-C3-C4 3°; C6-C7-C8-N9 -19°; C8-N9-O10-H20 179°; C7-C11-C12-N13 105°; C11-C12-N13-H23 61°    0.051
3          C1-O2-C3-C4 -1°; C6-C7-C8-N9 21°; C8-N9-O10-H20 -179°; C7-C11-C12-N13 -74°; C11-C12-N13-H23 -60°  0.058
4          C1-O2-C3-C4 78°; C6-C7-C8-N9 163°; C8-N9-O10-H20 -180°; C7-C11-C12-N13 82°; C11-C12-N13-H23 56°   0.103

COc1cncc(/C=N\O)c1CN:

conformer  shape                                                                                            relative energy (eV)
1          C1-O2-C3-C4 3°; C6-C7-C8-N9 -120°; C8-N9-O10-H20 178°; C7-C11-C12-N13 113°; C11-C12-N13-H23 58°  0.000
2          C1-O2-C3-C4 2°; C6-C7-C8-N9 -40°; C8-N9-O10-H20 -178°; C7-C11-C12-N13 80°; C11-C12-N13-H23 62°   0.009